Conformers of C/C(=C/c1ccco1)CC(=O)O, calculated (isolated molecules, atoms numbered as in the SMILES, hydrogens last, machine-learned potential, ±0.1 kcal/mol)

conformer: shape | relative energy (kcal/mol)
- 1: C2-C3-C4-C5 -172°; C1-C2-C9-C10 87°; C2-C9-C10-O11 -12°; C9-C10-O12-H22 178° | 0.00
- 2: C2-C3-C4-C5 -173°; C1-C2-C9-C10 82°; C2-C9-C10-O11 -7°; C9-C10-O12-H22 179° | 0.00
- 3: C2-C3-C4-C5 20°; C1-C2-C9-C10 86°; C2-C9-C10-O11 -24°; C9-C10-O12-H22 178° | 0.28
- 4: C2-C3-C4-C5 -174°; C1-C2-C9-C10 99°; C2-C9-C10-O11 157°; C9-C10-O12-H22 -178° | 0.71